**Geometry and vibrations (calculated, isolated molecules, Å, at the energy minimum)**

c1nc2c([nH]1)[C@@H]1CCCCCC[C@@H]1CC2, C13H20N2:

Harmonic vibrations (cm^-1): 66, 97, 124, 171, 200, 225, 234, 266, 280, 322, 351, 376, 393, 412, 460, 489, 514, 523, 569, 670, 673, 701, 736, 779, 798, 811, 820, 841, 882, 894, 907, 926, 959, 976, 1014, 1021, 1030, 1047, 1067, 1105, 1111, 1125, 1137, 1142, 1145, 1181, 1185, 1215, 1226, 1248, 1259, 1273, 1284, 1288, 1306, 1319, 1327, 1335, 1363, 1375, 1379, 1387, 1390, 1394, 1399, 1404, 1408, 1417, 1479, 1483, 1487, 1489, 1491, 1496, 1499, 1514, 1516, 1528, 1655, 2996, 3002, 3016, 3021, 3023, 3026, 3029, 3030, 3036, 3045, 3053, 3057, 3065, 3069, 3073, 3077, 3083, 3084, 3257, 3670
Zero-point energy: 832.0 kJ/mol
Entropy at 298.15 K (vibrations below 60 cm^-1 counted as 60): 456.8 J/(mol K)
Rotational constants (GHz): 1.131, 0.430, 0.348

35
c1nc2c([nH]1)[C@@H]1CCCCCC[C@@H]1CC2
H -1.422 3.115 0.507
H 1.069 -1.884 2.436
C -0.308 0.494 -0.008
C 0.038 -0.641 -1.005
H -1.406 -2.923 -0.107
C -0.043 1.977 -2.091
H -1.291 4.814 -1.364
H 1.991 0.154 -1.451
H -0.057 0.555 -3.674
H 0.987 0.462 3.249
H 1.394 -1.756 0.241
H -0.689 0.585 2.768
C 0.633 0.947 -2.922
C 0.709 0.670 1.146
C -0.448 1.744 -0.810
C -0.532 -2.690 0.508
C -0.921 3.805 -1.430
H -0.088 -1.591 3.706
H -1.496 -2.802 2.398
H 1.472 1.388 -3.463
C -1.000 -2.029 1.808
H -0.875 -0.851 -1.575
C 0.115 -1.395 2.651
C 0.267 0.119 2.502
H -1.281 0.270 0.435
N -0.343 3.269 -2.476
H 1.671 0.238 0.861
H 1.423 -1.037 -2.606
C 1.110 -0.181 -2.007
N -1.011 2.930 -0.389
C 0.489 -1.941 -0.344
H 0.797 -2.618 -1.144
H -1.769 -1.282 1.606
H 0.897 1.737 1.275
H -0.083 -3.651 0.770

C#CCC(O)(O)Cc1ccc(C)cc1, C12H14O2:

Harmonic vibrations (cm^-1): 11, 34, 52, 68, 83, 130, 172, 252, 265, 297, 328, 329, 347, 373, 408, 414, 427, 463, 489, 506, 582, 639, 643, 651, 658, 724, 772, 800, 846, 856, 860, 914, 925, 966, 977, 988, 1009, 1042, 1065, 1068, 1085, 1119, 1134, 1197, 1204, 1232, 1246, 1271, 1321, 1329, 1336, 1355, 1384, 1418, 1439, 1445, 1478, 1482, 1497, 1502, 1556, 1622, 1666, 2182, 3039, 3052, 3064, 3103, 3106, 3122, 3128, 3165, 3173, 3182, 3198, 3466, 3771, 3820
Zero-point energy: 606.1 kJ/mol
Entropy at 298.15 K (vibrations below 60 cm^-1 counted as 60): 498.9 J/(mol K)
Rotational constants (GHz): 1.835, 0.330, 0.317

28
C#CCC(O)(O)Cc1ccc(C)cc1
H -2.687 -2.706 -3.166
H 3.849 3.794 2.110
C -2.873 -1.632 -3.186
H 0.204 -1.487 1.231
O 0.755 -1.159 1.951
H -2.635 -1.274 -4.186
H -3.936 -1.477 -3.011
C -2.508 -0.780 -0.843
C 2.061 0.587 2.736
H 0.978 0.579 -1.754
C -0.466 0.350 -0.187
H 2.877 -0.995 0.823
C -2.046 -0.928 -2.148
H -3.490 -1.152 -0.579
H 2.758 -0.165 3.110
H -0.248 1.376 1.674
C 2.766 1.840 2.487
C 1.380 0.012 1.492
C -0.782 -0.423 -2.458
H 0.953 1.827 0.463
C -0.002 0.203 -1.495
C -1.730 -0.150 0.124
C 3.339 2.880 2.287
H -2.114 -0.035 1.130
H 1.303 0.732 3.505
C 0.384 0.993 0.872
O 2.317 -0.290 0.487
H -0.406 -0.519 -3.469

Nc1ccc([C@@H]2C=CCCC2)cc1, C12H15N:

Harmonic vibrations (cm^-1): 34, 66, 78, 183, 203, 263, 269, 282, 343, 396, 402, 416, 458, 515, 540, 580, 643, 652, 665, 731, 744, 794, 829, 831, 846, 867, 897, 921, 944, 957, 972, 995, 1008, 1034, 1063, 1084, 1096, 1108, 1143, 1157, 1197, 1215, 1230, 1248, 1282, 1289, 1302, 1333, 1349, 1360, 1365, 1381, 1385, 1427, 1471, 1482, 1492, 1501, 1557, 1633, 1657, 1674, 1698, 2998, 3015, 3025, 3030, 3063, 3081, 3085, 3146, 3163, 3164, 3168, 3179, 3181, 3562, 3664
Zero-point energy: 640.4 kJ/mol
Entropy at 298.15 K (vibrations below 60 cm^-1 counted as 60): 440.0 J/(mol K)
Rotational constants (GHz): 2.404, 0.388, 0.369

28
Nc1ccc([C@@H]2C=CCCC2)cc1
H 1.591 2.774 4.328
H -1.275 -2.663 -3.537
C -1.204 -0.589 -2.927
C -0.784 -1.817 -0.412
H 2.894 1.815 3.965
H 1.634 -0.786 0.317
H -0.779 -2.289 0.564
H -2.288 -0.609 -2.784
C -0.642 -2.569 -1.506
C -0.947 -0.318 -0.438
C 0.034 2.020 2.411
C -0.668 -2.016 -2.901
C -0.151 0.354 0.656
C 1.926 0.647 1.874
H -0.508 -3.638 -1.394
H -2.003 -0.089 -0.255
C 1.178 0.005 0.898
H 2.957 0.362 2.041
H -1.736 1.658 1.268
C 1.361 1.665 2.646
C -0.705 1.370 1.430
H -0.869 1.283 -1.880
H -0.420 2.808 2.998
C -0.571 0.236 -1.816
H -1.017 -0.133 -3.900
N 2.132 2.355 3.590
H 0.342 -2.044 -3.322
H 0.518 0.207 -1.916